Distorted molecules: calculated forces (kcal/mol/Å, ±0.2) and positions (Å); atoms in the order of the SMILES, hydrogens last

NC(=O)C[C@H](S)C=O

Energy above the relaxed shape: 85.2 kcal/mol

Forces:
N1 -171.5 -95.5 -91.4
C2 94.7 212.1 151.1
O3 -42.9 -85.8 -47.5
C4 -165.8 -180.7 -54.1
C5 14.8 108.8 71.7
S6 9.3 -15.6 -63.9
C7 29.4 -37.9 135.5
O8 -22.5 5.5 -161.2
H9 94.9 23.7 -62.1
H10 76.3 4.2 42.5
H11 5.0 44.4 -2.8
H12 72.8 5.1 24.7
H13 20.2 5.1 13.5
H14 -8.7 0.6 24.6
H15 -6.1 5.9 19.5

Positions:
N1 1.205 -1.280 -1.795
C2 1.128 -0.821 -0.640
O3 2.071 -0.013 -0.117
C4 -0.043 -0.637 0.173
C5 -0.340 0.413 1.056
S6 -1.699 0.412 2.392
C7 -0.472 1.779 0.277
O8 -0.562 1.748 -0.857
H9 1.942 -1.073 -2.309
H10 0.233 -1.410 -2.351
H11 -0.184 -1.708 0.653
H12 -1.177 -0.751 -0.501
H13 0.516 0.588 1.667
H14 -2.518 0.335 1.297
H15 -0.305 2.719 0.795

C=CCCC(=O)C[C@H](O)N(C)C

Energy above the relaxed shape: 11.6 kcal/mol

Forces:
C1 0.0 0.0 -0.3
C2 0.5 -0.4 -0.2
C3 0.0 0.7 0.8
C4 -0.2 -0.7 -0.2
C5 0.7 0.3 -0.1
O6 -0.7 0.6 0.4
C7 3.9 -4.0 -1.4
C8 41.0 -55.9 -1.2
O9 -1.8 -7.4 4.1
N10 6.5 -4.2 0.2
C11 -0.8 -0.7 -0.6
C12 -0.3 1.4 0.3
H13 0.0 0.0 0.2
H14 -0.1 0.2 0.0
H15 -0.1 -0.1 0.1
H16 0.0 -0.1 0.0
H17 0.0 -0.1 -0.4
H18 0.1 0.2 0.0
H19 -0.1 0.1 0.0
H20 0.0 0.1 -0.8
H21 -0.1 -0.5 -0.1
H22 -48.9 70.0 -1.8
H23 0.4 0.0 0.8
H24 0.1 0.1 -0.1
H25 -0.2 0.5 0.3
H26 -0.2 0.4 -0.1
H27 -0.1 -0.2 0.1
H28 0.1 -0.1 -0.2
H29 0.4 -0.1 0.1

Positions:
C1 3.249 -0.837 3.698
C2 2.831 -0.249 2.578
C3 2.043 1.024 2.548
C4 0.636 0.829 1.994
C5 0.590 0.536 0.513
O6 1.598 0.527 -0.169
C7 -0.778 0.289 -0.081
C8 -0.706 -0.301 -1.481
O9 -0.114 0.630 -2.382
N10 -1.995 -0.714 -1.955
C11 -1.883 -1.494 -3.180
C12 -2.936 0.382 -2.143
H13 3.044 -0.404 4.669
H14 3.811 -1.759 3.675
H15 3.056 -0.699 1.618
H16 2.560 1.762 1.933
H17 1.971 1.426 3.560
H18 0.121 0.019 2.517
H19 0.026 1.724 2.155
H20 -1.294 1.252 -0.103
H21 -1.348 -0.369 0.576
H22 0.039 -1.384 -1.435
H23 0.780 0.778 -2.053
H24 -1.532 -0.897 -4.028
H25 -1.186 -2.316 -3.023
H26 -2.858 -1.912 -3.425
H27 -2.603 1.099 -2.901
H28 -3.101 0.912 -1.207
H29 -3.891 -0.037 -2.457

N=C/C=C/c1ccc([N+](=O)[O-])cc1

Energy above the relaxed shape: 134.1 kcal/mol

Forces:
N1 -73.2 -91.1 -183.4
C2 186.6 197.7 407.2
C3 -142.6 -133.3 -191.5
C4 -109.6 -17.8 8.5
C5 231.8 11.9 -57.8
C6 -273.4 -65.8 -28.5
C7 -5.6 -5.3 46.8
C8 -119.3 -36.5 -60.1
N9 162.2 58.5 24.0
O10 -13.3 -0.7 17.5
O11 -159.2 -49.8 -12.3
C12 160.8 24.8 58.1
C13 -99.1 17.9 1.7
H14 82.3 52.3 40.4
H15 -51.6 -14.9 -36.8
H16 21.7 0.6 -13.4
H17 79.3 18.9 -4.3
H18 30.5 2.3 -18.4
H19 44.0 19.4 16.8
H20 2.3 5.3 -12.5
H21 45.2 5.8 -2.1

Positions:
N1 0.245 1.906 4.639
C2 0.777 1.599 3.183
C3 0.198 1.026 2.290
C4 0.928 0.659 1.180
C5 0.278 0.034 0.069
C6 -0.920 -0.288 -0.056
C7 -1.539 -0.867 -1.280
C8 -0.638 -1.153 -2.251
N9 -1.197 -1.799 -3.583
O10 -0.427 -1.911 -4.548
O11 -2.296 -2.069 -3.517
C12 0.591 -0.766 -2.298
C13 1.192 -0.297 -1.094
H14 0.840 2.421 5.149
H15 1.918 1.870 3.342
H16 -0.884 0.811 2.465
H17 1.893 0.916 1.115
H18 -1.716 -0.158 0.743
H19 -2.626 -1.209 -1.432
H20 1.226 -1.044 -3.112
H21 2.113 0.173 -1.072

CC[C@H](N)Cc1ccc(OC)cc1

Energy above the relaxed shape: 64.2 kcal/mol

Forces:
C1 -94.5 23.7 -20.1
C2 -42.5 -36.1 -32.8
C3 -69.8 82.4 65.3
N4 105.7 -12.5 72.9
C5 -109.7 -77.2 25.0
C6 -6.7 -11.0 11.9
C7 -70.2 41.4 4.4
C8 -14.7 -52.1 84.7
C9 44.7 -42.7 38.0
O10 -17.8 -0.5 -16.7
C11 17.3 65.7 -85.1
C12 42.3 20.1 -44.1
C13 -15.7 24.6 -29.9
H14 10.0 -13.8 -2.3
H15 19.9 -36.5 55.2
H16 53.5 26.1 -19.4
H17 15.6 -1.1 -11.3
H18 39.1 38.0 3.4
H19 36.3 -41.6 -27.1
H20 -6.6 -22.4 -16.9
H21 -49.5 27.3 -49.2
H22 16.3 -16.2 -13.6
H23 80.6 62.9 -34.7
H24 57.3 -15.2 -19.8
H25 19.3 17.7 -50.8
H26 -14.9 -31.2 11.9
H27 -2.1 -13.9 4.1
H28 -15.4 8.8 64.6
H29 -37.6 0.3 18.5
H30 10.2 -15.2 13.8

Positions:
C1 -1.739 1.367 -3.912
C2 -1.284 1.956 -2.553
C3 -0.831 0.818 -1.671
N4 -2.159 0.086 -1.296
C5 -0.251 1.545 -0.359
C6 0.177 0.539 0.670
C7 -0.668 0.141 1.710
C8 -0.252 -0.755 2.628
C9 0.980 -1.379 2.526
O10 1.380 -2.283 3.544
C11 2.631 -2.990 3.393
C12 1.847 -1.070 1.516
C13 1.428 -0.084 0.621
H14 -0.983 0.770 -4.376
H15 -2.080 2.154 -4.783
H16 -2.740 0.737 -3.695
H17 -2.131 2.444 -2.028
H18 -0.523 2.603 -2.819
H19 -0.062 0.264 -2.061
H20 -2.324 -0.525 -2.057
H21 -1.680 -0.546 -0.494
H22 -1.068 2.186 0.086
H23 0.530 2.128 -0.514
H24 -1.753 0.576 1.909
H25 -0.834 -1.061 3.599
H26 3.421 -2.156 3.331
H27 2.774 -3.601 4.253
H28 2.759 -3.466 2.287
H29 2.907 -1.418 1.319
H30 2.002 0.299 -0.236

CC(C)COC(=O)OCc1ccc(N)cc1

Energy above the relaxed shape: 180.6 kcal/mol

Forces:
C1 38.4 -43.8 60.3
C2 14.6 -20.8 -170.3
C3 -139.3 -59.8 96.8
C4 107.9 114.8 135.7
O5 -58.6 -66.9 -36.5
C6 -85.3 239.2 -73.8
O7 95.6 -59.9 8.8
O8 96.2 -80.0 45.5
C9 -102.4 -97.3 -2.1
C10 -191.6 75.9 139.4
C11 21.7 -11.4 -125.5
C12 -4.0 0.5 9.8
C13 -70.2 -37.3 -28.7
N14 421.3 11.8 98.2
C15 62.0 46.3 97.8
C16 63.4 -45.8 -27.5
H17 -35.1 19.6 27.1
H18 3.0 -21.3 -17.4
H19 0.3 38.5 -19.4
H20 -6.6 8.1 30.4
H21 77.6 49.8 -23.3
H22 15.0 10.2 31.6
H23 38.5 -14.8 -59.8
H24 -68.3 -48.9 -88.7
H25 -26.7 -12.5 4.7
H26 41.0 24.4 31.1
H27 51.0 2.5 -15.1
H28 23.7 -7.6 38.8
H29 -15.4 10.0 -38.0
H30 -326.4 -40.4 -71.9
H31 -45.5 25.7 -34.8
H32 -10.6 -9.2 -6.4
H33 14.7 0.3 -16.6

Positions:
C1 1.480 2.908 -0.548
C2 0.697 2.302 -1.599
C3 0.369 3.444 -2.754
C4 1.537 1.194 -2.503
O5 2.121 0.212 -1.627
C6 1.144 -0.921 -1.518
O7 -0.050 -0.688 -1.905
O8 1.586 -1.551 -0.575
C9 0.863 -2.650 -0.293
C10 -0.024 -2.325 0.779
C11 0.179 -2.230 2.285
C12 -0.691 -1.785 3.274
C13 -1.965 -1.342 2.882
N14 -2.985 -1.030 3.855
C15 -2.451 -1.561 1.455
C16 -1.506 -1.858 0.533
H17 0.938 3.590 0.026
H18 2.330 3.562 -0.788
H19 1.784 2.039 0.155
H20 -0.227 1.753 -1.491
H21 1.190 3.897 -3.079
H22 -0.230 3.048 -3.641
H23 -0.350 4.086 -2.005
H24 1.051 0.834 -3.263
H25 2.466 1.747 -2.867
H26 0.149 -3.021 -1.166
H27 1.243 -3.578 0.113
H28 1.197 -2.502 2.363
H29 -0.355 -1.880 4.362
H30 -3.791 -1.109 3.682
H31 -2.567 -1.433 4.754
H32 -3.379 -1.081 1.213
H33 -1.957 -1.926 -0.443

C#C[C@H](N)C(=O)NCP(C)C

Energy above the relaxed shape: 33.2 kcal/mol

Forces:
C1 -24.9 -48.4 133.4
C2 31.1 35.6 -70.4
C3 -26.8 -50.4 -3.3
N4 36.4 -5.7 -39.5
C5 2.4 65.2 68.4
O6 -40.2 -58.2 -43.7
N7 -49.4 25.6 12.9
C8 82.7 -54.2 -54.1
P9 29.2 -7.6 -0.5
C10 -25.3 43.8 -51.1
C11 -9.6 -55.4 -13.6
H12 13.4 25.7 -76.3
H13 -2.7 49.5 7.5
H14 6.3 2.7 17.5
H15 -18.8 -2.3 19.7
H16 -24.0 -20.5 -8.0
H17 -15.4 16.0 30.7
H18 26.3 27.2 0.0
H19 6.3 -32.7 33.8
H20 12.8 -3.6 17.8
H21 -6.9 -7.6 -2.0
H22 -9.5 32.9 -30.9
H23 17.9 20.4 41.1
H24 -11.1 1.8 10.6

Positions:
C1 -2.103 0.612 2.405
C2 -1.950 1.035 1.314
C3 -1.642 1.562 -0.046
N4 -2.527 0.789 -0.947
C5 -0.139 1.471 -0.426
O6 0.640 2.337 0.092
N7 0.161 0.422 -1.171
C8 1.454 0.120 -1.382
P9 2.306 -1.101 -0.304
C10 1.915 -0.483 1.383
C11 1.163 -2.503 -0.430
H12 -2.299 0.226 3.509
H13 -1.921 2.556 -0.124
H14 -2.660 1.165 -1.891
H15 -3.403 0.506 -0.600
H16 -0.598 -0.175 -1.350
H17 1.705 -0.268 -2.439
H18 1.972 1.023 -1.247
H19 2.244 -1.164 2.089
H20 0.824 -0.288 1.358
H21 2.451 0.469 1.531
H22 1.441 -3.343 0.323
H23 1.048 -2.987 -1.488
H24 0.152 -2.189 -0.217